**Binding of pairs of molecules (computed, isolated molecules, best geometry found, against the relaxed molecules far apart, ±0.1 kcal/mol)**

pair: binding energy (kcal/mol), closest contact
C=CCC=C with chloroform (ClC(Cl)Cl): 4.0, H···H 2.49 Å
CCC[SiH3] with ethylene oxide (C1CO1): 3.6, H···H 2.46 Å
CC(=C=O)C=O with phenol (Oc1ccccc1): 8.4, O···H 1.87 Å
CSNC(=O)O with formaldehyde (C=O): 5.8, H···O 1.85 Å
O=[N+]([O-])[C@@H](O)S with fluoroform (FC(F)F): 4.9, H···F 2.05 Å
CCCCCF with N-methylacetamide (CNC(C)=O): 5.3, F···H 2.38 Å